Conformers, computed (gas phase, atoms numbered as in the SMILES, hydrogens last, ±0.1 kcal/mol):

**Cl[C@@H](COc1ccccc1)[C@@H]1CO1**

conformer	shape	energy above the lowest (kcal/mol)
1	Cl1-C2-C3-O4 -174°; C2-C3-O4-C5 -180°; C3-O4-C5-C6 2°; Cl1-C2-C11-C12 150°	0.00
2	Cl1-C2-C3-O4 -178°; C2-C3-O4-C5 76°; C3-O4-C5-C6 -174°; Cl1-C2-C11-C12 150°	0.08
3	Cl1-C2-C3-O4 -174°; C2-C3-O4-C5 -177°; C3-O4-C5-C6 179°; Cl1-C2-C11-C12 21°	0.41
4	Cl1-C2-C3-O4 -173°; C2-C3-O4-C5 79°; C3-O4-C5-C6 -178°; Cl1-C2-C11-C12 20°	0.89
5	Cl1-C2-C3-O4 56°; C2-C3-O4-C5 -178°; C3-O4-C5-C6 -3°; Cl1-C2-C11-C12 -106°	1.28

**Cl[C@@H](COc1ccccc1)[C@H]1CO1**

conformer	shape	energy above the lowest (kcal/mol)
1	Cl1-C2-C3-O4 65°; C2-C3-O4-C5 -177°; C3-O4-C5-C6 -5°; Cl1-C2-C11-C12 94°	0.00
2	Cl1-C2-C3-O4 -67°; C2-C3-O4-C5 177°; C3-O4-C5-C6 -178°; Cl1-C2-C11-C12 94°	0.15
3	Cl1-C2-C3-O4 -163°; C2-C3-O4-C5 -179°; C3-O4-C5-C6 0°; Cl1-C2-C11-C12 -146°	0.47
4	Cl1-C2-C3-O4 -162°; C2-C3-O4-C5 78°; C3-O4-C5-C6 0°; Cl1-C2-C11-C12 -148°	0.57
5	Cl1-C2-C3-O4 -178°; C2-C3-O4-C5 -179°; C3-O4-C5-C6 179°; Cl1-C2-C11-C12 82°	0.95

**COCNC(=O)CF**

conformer	shape	energy above the lowest (kcal/mol)
1	C1-O2-C3-N4 -70°; O2-C3-N4-C5 102°; C3-N4-C5-O6 2°; N4-C5-C7-F8 1°	0.00
2	C1-O2-C3-N4 177°; O2-C3-N4-C5 -94°; C3-N4-C5-O6 -9°; N4-C5-C7-F8 -2°	1.78
3	C1-O2-C3-N4 180°; O2-C3-N4-C5 -179°; C3-N4-C5-O6 0°; N4-C5-C7-F8 0°	3.53

**CC(=O)CC(=O)CP(C)C**

conformer	shape	energy above the lowest (kcal/mol)
1	C1-C2-C4-C5 -87°; C2-C4-C5-O6 96°; C4-C5-C7-P8 -98°; C5-C7-P8-C9 -58°	0.00
2	C1-C2-C4-C5 -82°; C2-C4-C5-O6 26°; C4-C5-C7-P8 97°; C5-C7-P8-C9 -46°	0.06
3	C1-C2-C4-C5 -92°; C2-C4-C5-O6 130°; C4-C5-C7-P8 97°; C5-C7-P8-C9 -174°	0.10
4	C1-C2-C4-C5 -167°; C2-C4-C5-O6 109°; C4-C5-C7-P8 -78°; C5-C7-P8-C9 -75°	0.30